Computed torsional energies (isolated molecules, the rest relaxed at each angle, atoms numbered as in the SMILES, hydrogens last, ±0.1 kcal/mol):

C/[N+]([O-])=C/c1ccco1:

| N2-C4-C5-C6 angle (degrees) | energy (kcal/mol) |
| --- | --- |
| 0 | 1.2 |
| 60 | 6.2 |
| 120 | 7.9 |
| 180 | 6.7 |
| 240 | 7.9 |
| 300 | 6.2 |

C=CCC1CCCCC1:

| C1-C2-C3-C4 angle (degrees) | energy (kcal/mol) |
| --- | --- |
| 0 | 0.9 |
| 60 | 2.3 |
| 120 | 0.0 |
| 180 | 2.2 |
| 240 | 0.0 |
| 300 | 2.3 |

N#C[C@@H]1C(=O)N[C@@H]1c1ccc(N)cc1:

| N6-C7-C8-C9 angle (degrees) | energy (kcal/mol) |
| --- | --- |
| 0 | 1.2 |
| 60 | 5.0 |
| 120 | 0.8 |
| 180 | 0.8 |
| 240 | 5.0 |
| 300 | 1.2 |

O=C1OC[C@@H]([SiH3])[C@@H]1C(F)(F)F:

| C5-C7-C8-F9 angle (degrees) | energy (kcal/mol) |
| --- | --- |
| 0 | 4.0 |
| 60 | 0.0 |
| 120 | 4.1 |
| 180 | 0.0 |
| 240 | 4.1 |
| 300 | 0.0 |

CC(C)C1C=COC=C1:

| C1-C2-C4-C5 angle (degrees) | energy (kcal/mol) |
| --- | --- |
| 0 | 6.7 |
| 60 | 0.0 |
| 120 | 4.5 |
| 180 | 0.5 |
| 240 | 4.5 |
| 300 | 0.0 |